Acidities of NC(=S)NC(F)F (computed, gas phase, 298.15 K, from a machine-learned potential, ±0.4 kcal/mol)

ion formed: atom; deprotonation enthalpy (kcal/mol)
NC(=S)[N-]C(F)F: N; 330.4
[NH-]C(=S)NC(F)F: N; 334.3